Reaction enthalpies from bond strengths, calculated (gas phase, 298.15 K, bond dissociation enthalpies in kcal/mol, ±0.5 kcal/mol)

CCC1CCC(C=O)C1 + hydrogen bromide (Br) → bromomethane (CBr) + CC1CCC(C=O)C1: ΔH 5.0 kcal/mol
  broken: C-C in CCC1CCC(C=O)C1 89.4, Br-H in hydrogen bromide (Br) 87.2
  formed: C-Br in bromomethane (CBr) 70.2, C-H in CC1CCC(C=O)C1 101.4

CCC1CCC(NC(C)=O)C1 + hydrogen ([H][H]) → CCC1CCC(N)C1 + acetaldehyde (CC=O): ΔH 11.0 kcal/mol
  broken: N-C in CCC1CCC(NC(C)=O)C1 96.6, H-H in hydrogen ([H][H]) 104.1
  formed: N-H in CCC1CCC(N)C1 100.6, C-H in acetaldehyde (CC=O) 89.1

CCC1CCC(SC)C1 + hydrogen chloride (Cl) → chloromethane (CCl) + CCC1CCC(S)C1: ΔH 5.9 kcal/mol
  broken: C-S in CCC1CCC(SC)C1 73.7, Cl-H in hydrogen chloride (Cl) 103.0
  formed: C-Cl in chloromethane (CCl) 83.6, S-H in CCC1CCC(S)C1 87.2

CN(C)C1CCC(N(C)C)C1 + methane (C) → trimethylamine (CN(C)C) + dimethylaminocyclopentane (CN(C)C1CCCC1): ΔH 6.8 kcal/mol
  broken: N-C in CN(C)C1CCC(N(C)C)C1 76.8, C-H in methane (C) 104.7
  formed: N-C in trimethylamine (CN(C)C) 78.8, C-H in dimethylaminocyclopentane (CN(C)C1CCCC1) 95.9

COC(=O)C1CCC(C(=O)OC)C1 + chlorine (ClCl) → hydrogen chloride (Cl) + COC(=O)C1CCC(C(=O)OCCl)C1: ΔH -26.3 kcal/mol
  broken: H-C in COC(=O)C1CCC(C(=O)OC)C1 99.7, Cl-Cl in chlorine (ClCl) 57.8
  formed: H-Cl in hydrogen chloride (Cl) 103.0, C-Cl in COC(=O)C1CCC(C(=O)OCCl)C1 80.8

COC(=O)C1CCC(C=O)C1 + water (O) → COC(=O)C1CCC(C=O)C1O + hydrogen ([H][H]): ΔH 16.8 kcal/mol
  broken: C-H in COC(=O)C1CCC(C=O)C1 98.0, O-H in water (O) 118.6
  formed: C-O in COC(=O)C1CCC(C=O)C1O 95.7, H-H in hydrogen ([H][H]) 104.1